# Computed conformers of CC(=O)[C@H]1C[C@H](N)[C@@H]2NCC[C@H]2N1 (gas phase, atoms numbered as in the SMILES, hydrogens last, ±0.4 kJ/mol)

conformer: shape | ΔE (kJ/mol)
- 1: C1-C2-C4-C5 88°; C5-C6-N7-H21 -163°; C2 on C4 equatorial; N7 on C6 axial; N9 on C8 equatorial; C11 on C12 equatorial | 0.00
- 2: C1-C2-C4-C5 -172°; C5-C6-N7-H21 75°; C2 on C4 equatorial; N7 on C6 axial; N9 on C8 equatorial; C11 on C12 equatorial | 2.41
- 3: C1-C2-C4-C5 87°; C5-C6-N7-H21 -164°; C2 on C4 equatorial; N7 on C6 axial; N9 on C8 equatorial; C11 on C12 equatorial | 5.38
- 4: C1-C2-C4-C5 156°; C5-C6-N7-H21 -47°; C2 on C4 equatorial; N7 on C6 axial; N9 on C8 equatorial; C11 on C12 equatorial | 10.01